**Bond dissociation enthalpy by substituent (calculated, isolated molecules, 298.15 K, from a machine-learned potential, ±0.5 kcal/mol)**

substituent: molecule | product | bond dissociation enthalpy (kcal/mol)
acetyl: CC(=O)NC(=O)NCC#N | CC(=O)N[C]=O + N#CC[NH] | 100.2
cyanomethyl: N#CCNC(=O)NCC#N | N#CC[NH] + N#CCN[C]=O | 95.7
2-oxopropyl: CC(=O)CNC(=O)NCC#N | CC(=O)CN[C]=O + N#CC[NH] | 95.3
silyl: N#CCNC(=O)N[SiH3] | N#CC[NH] + O=[C]N[SiH3] | 95.8
methoxymethyl: COCNC(=O)NCC#N | COCN[C]=O + N#CC[NH] | 95.8
aminomethyl: N#CCNC(=O)NCN | N#CC[NH] + NCN[C]=O | 95.1
4-fluorophenyl: N#CCNC(=O)Nc1ccc(F)cc1 | N#CC[NH] + O=[C]Nc1ccc(F)cc1 | 93.8
oxiranyl: N#CCNC(=O)NC1CO1 | N#CC[NH] + O=[C]NC1CO1 | 95.8
H: N#CCNC(N)=O | N#CC[NH] + N[C]=O | 94.4
ethyl: CCNC(=O)NCC#N | CCN[C]=O + N#CC[NH] | 94.1
methyl: CNC(=O)NCC#N | CN[C]=O + N#CC[NH] | 94.3
isopropyl: CC(C)NC(=O)NCC#N | CC(C)N[C]=O + N#CC[NH] | 94.3